Computed enthalpies of isomers (gas phase, 298.15 K)

**C12H15NO3 (±0.011 eV)**

isomer: relative enthalpy (eV)
COc1ccc(C(=O)/C=C/[C@@H](O)CN)cc1: 0.000
COc1ccc(C(=O)/C=C\[C@@H](O)CN)cc1: 0.035

**C11H10F2N8OS (±0.04 eV)**

FC(F)[C@@H](Nc1nnns1)c1ncoc1CNc1cccnn1: 0.000
C#Cc1nc(NN)nc(C(F)F)c1C(=O)Nc1cnc(NN)s1: 0.802

**C8H11FO2 (±0.02 eV)**

C=CO[C@@H](F)/C=C/CC(C)=O: 0.000
C=CO[C@@H](/C=C/CF)C(C)=O: 0.344

**C6H12NOPS (±0.009 eV)**

CP(C)[C@@H](C#N)C[S@](C)=O: 0.000
CP(C)[C@@H](C#N)C[S@@](C)=O: 0.012

**C10H5BrO (±0.02 eV)**

C#Cc1cc2ccc(Br)cc2o1: 0.000
C#Cc1ccc2cc(Br)oc2c1: 0.093

**C8H11FO (±0.009 eV)**

C=CC[C@@H]1CC[C@@H](F)C1=O: 0.000
C=CC[C@@H]1CC[C@H](F)C1=O: 0.011

**C10H7F (±0.02 eV)**

1-fluoronaphthalene (Fc1cccc2ccccc12): 0.000
C#C/C=C/c1cccc(F)c1: 2.418
C#C/C=C/c1ccc(F)cc1: 2.426

**C12H15N3 (±0.011 eV)**

CC(C)(C)[C@@H]1C[C@H](C#N)c2cnncc21: 0.000
CC(C)(C)[C@@H]1C[C@@H](C#N)c2cnncc21: 0.025